# Torsional profiles, computed (isolated molecules, the rest relaxed at each angle, atoms numbered as in the SMILES, hydrogens last, machine-learned potential, ±0.1 kcal/mol)

## C[P@@H]c1ccc(C#N)cc1

C1-P2-C3-C4 angle (degrees)	energy (kcal/mol)
0	0.4
30	0.8
60	0.1
90	0.0
120	0.1
150	0.2
180	0.4
210	0.8
240	0.1
270	0.0
300	0.2
330	0.2

## C=C(C)[C@@H]1CCN=N1

C1-C2-C4-C5 angle (degrees)	energy (kcal/mol)
0	0.2
30	1.3
60	1.9
90	0.9
120	0.3
150	1.9
180	3.2
210	1.3
240	0.0
270	0.6
300	2.1
330	0.7

## C#C[C@H]1CC[C@@H](c2ccncc2)CC1

C5-C6-C7-C8 angle (degrees)	energy (kcal/mol)
0	0.8
30	0.0
60	0.1
90	0.2
120	0.7
150	1.5
180	0.8
210	0.0
240	0.1
270	0.1
300	0.7
330	1.6